## Enthalpies of isomers (calculated, gas phase, 298.15 K)

### C8H14N2S (±0.02 eV)

isomer: relative enthalpy (eV)
CSc1nc(C(C)(C)C)c[nH]1: 0.000
CSc1cc(C(C)(C)C)n[nH]1: 0.577
C1N[C@H]2CC[C@H]3CN[C@H]3[C@@H]2S1: 1.499

### C7H12OS (±0.008 eV)

C[C@H]1C[C@@H]2OCC[C@@H]2S1: 0.000
C[C@H]1C[C@H]2OCC[C@H]2S1: 0.061
C[C@H]1C[C@H]2OCC[C@@H]2S1: 0.507
C[C@H]1C[C@@H]2OCC[C@H]2S1: 0.525

### C7H6F3NO (±0.01 eV)

N#CC/C=C/C=C/OC(F)(F)F: 0.000
N#CC/C=C/C=C\OC(F)(F)F: 0.002
N#CC/C=C\C=C/OC(F)(F)F: 0.087
N#CC/C=C\C=C\OC(F)(F)F: 0.097